Calculated bond strengths (gas phase, 298.15 K, ±0.5 kcal/mol):

**CS(=O)c1ccno1**

bond  radicals formed                          bond dissociation enthalpy (kcal/mol)
C-S   [CH3] (methyl radical) + O=[S]c1ccno1    52.5
C-S   C[S]=O + [c]1ccno1                       67.6
C-H   [CH2]S(=O)c1ccno1 + [H] (hydrogen atom)  103.1
C-H   CS(=O)c1[c]cno1 + [H] (hydrogen atom)    123.4
C-H   CS(=O)c1c[c]no1 + [H] (hydrogen atom)    117.1

**C=CCC=C[N+](=O)[O-]**

bond  radicals formed                                bond dissociation enthalpy (kcal/mol)
C-C   [CH]=C (vinyl radical) + [CH2]C=C[N+](=O)[O-]  84.9
C-C   [CH2]C=C (allyl radical) + [CH]=C[N+](=O)[O-]  89.9
C-H   [CH]=CCC=C[N+](=O)[O-] + [H] (hydrogen atom)   111.5
C-H   C=[C]CC=C[N+](=O)[O-] + [H] (hydrogen atom)    108.6
C-H   C=C[CH]C=C[N+](=O)[O-] + [H] (hydrogen atom)   76.5
C-H   C=CC[C]=C[N+](=O)[O-] + [H] (hydrogen atom)    109.8
C-H   C=CCC=[C][N+](=O)[O-] + [H] (hydrogen atom)    117.3
C-N   [CH]=CCC=C + O=[N+][O-]                        72.4

**C#CCNC(=O)CC**

bond  radicals formed                           bond dissociation enthalpy (kcal/mol)
C-C   [C]#C + [CH2]NC(=O)CC                     116.3
C-N   C#C[CH2] + CCC([NH])=O                    81.9
C-N   C#CC[NH] + CC[C]=O                        96.0
C-C   C#CCN[C]=O + [CH2]C (ethyl radical)       87.6
C-C   C#CCNC([CH2])=O + [CH3] (methyl radical)  86.4
C-H   [C]#CCNC(=O)CC + [H] (hydrogen atom)      133.7
C-H   C#C[CH]NC(=O)CC + [H] (hydrogen atom)     82.0
N-H   C#CC[N]C(=O)CC + [H] (hydrogen atom)      107.9
C-H   C#CCNC(=O)[CH]C + [H] (hydrogen atom)     93.4
C-H   C#CCNC(=O)C[CH2] + [H] (hydrogen atom)    101.4

**FC1CCCN1**

bond  radicals formed                    bond dissociation enthalpy (kcal/mol)
C-F   [F] (fluorine atom) + [CH]1CCCN1   114.3
C-H   F[C]1CCCN1 + [H] (hydrogen atom)   98.3
C-H   FC1[CH]CCN1 + [H] (hydrogen atom)  98.4
C-H   FC1C[CH]CN1 + [H] (hydrogen atom)  97.6
C-H   FC1CC[CH]N1 + [H] (hydrogen atom)  92.4
N-H   FC1CCC[N]1 + [H] (hydrogen atom)   99.6